**Reaction enthalpies from bond strengths (computed, isolated molecules, 298.15 K, bond dissociation enthalpies in kJ/mol, ±2 kJ/mol)**

Cc1ccc(C#N)cc1 + bromine (BrBr) -> N#Cc1ccc(Br)cc1 + bromomethane (CBr)
Broken: C-C in Cc1ccc(C#N)cc1 436, Br-Br in bromine (BrBr) 192
Formed: C-Br in N#Cc1ccc(Br)cc1 342, C-Br in bromomethane (CBr) 294
ΔH = 628 - 636 = -8 kJ/mol

Cc1ccc(F)cc1 + hydrogen peroxide (OO) -> water (O) + Cc1ccc(F)cc1O
Broken: H-C in Cc1ccc(F)cc1 472, O-O in hydrogen peroxide (OO) 210
Formed: H-O in water (O) 496, C-O in Cc1ccc(F)cc1O 468
ΔH = 682 - 964 = -282 kJ/mol